# Reaction enthalpies from bond strengths, calculated (gas phase, 298.15 K, bond dissociation enthalpies in kJ/mol, from a machine-learned potential, ±2 kJ/mol)

CCN=CCC(N)=O + hydrogen fluoride, F → NF + CCN=CCC=O: ΔH 327.1 kJ/mol
  broken: N-C in CCN=CCC(N)=O 422.0, F-H in hydrogen fluoride, F 570.3
  formed: N-F in NF 291.8, C-H in CCN=CCC=O 373.4